# Vibrations, calculated (gas phase, harmonic)

## C#C/C(Cc1ccco1)=N\C, C9H9NO

Frequencies (harmonic, cm-1): 28, 48, 69, 105, 146, 234, 249, 256, 333, 342, 446, 592, 611, 639, 655, 665, 666, 744, 748, 783, 824, 877, 898, 914, 954, 1029, 1057, 1105, 1123, 1141, 1176, 1193, 1244, 1251, 1298, 1332, 1425, 1439, 1462, 1496, 1502, 1550, 1645, 1682, 2150, 3025, 3060, 3107, 3115, 3118, 3258, 3269, 3293, 3459
Zero-point energy: 412 kJ/mol
Entropy at 298.15 K (vibrations below 60 cm^-1 counted as 60): 432.0 J/(mol K)
Rotational constants (GHz): 2.190, 0.694, 0.630

## N[C@@H]1CCC=C[C@@H]1C(F)F, C7H11F2N

Frequencies (harmonic, cm-1): 79, 104, 167, 201, 247, 269, 312, 358, 382, 474, 496, 552, 585, 627, 687, 783, 828, 891, 906, 944, 956, 994, 1009, 1046, 1084, 1104, 1110, 1135, 1170, 1172, 1199, 1245, 1257, 1295, 1336, 1342, 1372, 1383, 1393, 1420, 1438, 1447, 1485, 1497, 1651, 1700, 3017, 3027, 3032, 3068, 3078, 3082, 3143, 3160, 3185, 3496, 3584
Zero-point energy: 467 kJ/mol
Entropy at 298.15 K (vibrations below 60 cm^-1 counted as 60): 394.1 J/(mol K)
Rotational constants (GHz): 2.299, 0.984, 0.796

## N[C@@H]1CCC=C[C@H]1C(F)F, C7H11F2N

Frequencies (harmonic, cm-1): 72, 83, 177, 186, 227, 256, 295, 380, 413, 445, 468, 516, 562, 664, 739, 770, 850, 859, 905, 916, 980, 995, 1028, 1046, 1080, 1095, 1129, 1134, 1165, 1175, 1204, 1247, 1267, 1318, 1327, 1357, 1379, 1387, 1407, 1417, 1429, 1439, 1484, 1497, 1658, 1708, 3004, 3016, 3022, 3045, 3068, 3078, 3138, 3163, 3188, 3487, 3576
Zero-point energy: 466 kJ/mol
Entropy at 298.15 K (vibrations below 60 cm^-1 counted as 60): 398.5 J/(mol K)
Rotational constants (GHz): 1.912, 1.069, 0.817

## CS(=O)(=O)C(=O)C(=O)F, C3H3FO4S

Frequencies (harmonic, cm-1): 12, 70, 139, 162, 198, 235, 298, 331, 356, 447, 462, 538, 549, 720, 766, 774, 971, 975, 1022, 1184, 1221, 1356, 1393, 1453, 1457, 1797, 1898, 3068, 3174, 3193
Zero-point energy: 181 kJ/mol
Entropy at 298.15 K (vibrations below 60 cm^-1 counted as 60): 401.1 J/(mol K)
Rotational constants (GHz): 2.474, 1.159, 0.941

## CC(=O)C[C@@](N)(O)CNC(C)=O, C7H14N2O3

Frequencies (harmonic, cm-1): 38, 57, 65, 91, 120, 156, 166, 182, 244, 248, 292, 321, 363, 373, 423, 459, 465, 537, 539, 569, 613, 624, 650, 687, 792, 842, 860, 910, 931, 968, 1010, 1026, 1029, 1064, 1069, 1131, 1137, 1163, 1229, 1261, 1291, 1314, 1336, 1344, 1393, 1397, 1412, 1471, 1476, 1481, 1483, 1486, 1487, 1495, 1570, 1672, 1710, 1751, 3043, 3060, 3066, 3068, 3117, 3127, 3142, 3146, 3154, 3165, 3484, 3562, 3582, 3620
Zero-point energy: 578 kJ/mol
Entropy at 298.15 K (vibrations below 60 cm^-1 counted as 60): 483.1 J/(mol K)
Rotational constants (GHz): 1.445, 0.652, 0.511